# Isomers of C14H13FN6O3 (calculated, isolated molecules, 298.15 K, from a machine-learned potential, ±0.3 kcal/mol)

isomer: ΔH relative to the lowest isomer listed (kcal/mol)
- C=C(/C=N\O)c1cc(N(c2cccc(C(N)=O)c2)[C@H](O)F)nnn1: 1.0
- C=C(/C=N/O)c1cc(N(c2cccc(C(N)=O)c2)[C@H](O)F)nnn1: 0.0